Enthalpies of isomers, computed (isolated molecules, 298.15 K):

**C12H20O2S (±1 kJ/mol)**

isomer	enthalpy above the lowest of these (kJ/mol)
COC(=O)[C@@H]1CCCC[C@H]2SCCC[C@@H]21	0.0
COC(=O)[C@@H]1CCCC[C@@H]2SCCC[C@H]21	1.6
COC(=O)[C@@H]1CCCC[C@@H]2SCCC[C@@H]21	5.5
COC(=O)[C@@H]1CCCC[C@H]2SCCC[C@H]21	11.2

**C12H17P (±1 kJ/mol)**

isomer	enthalpy above the lowest of these (kJ/mol)
CP(C)[C@@H]1CC[C@H]1c1ccccc1	0.0
CP(C)[C@@H]1CC[C@@H]1c1ccccc1	2.8

**C8H9NO4S2 (±3 kJ/mol)**

isomer	enthalpy above the lowest of these (kJ/mol)
O=C(O)c1cccc(S(=O)(=O)NCS)c1	0.0
O=C(O)CNS(=O)(=O)c1cccc(S)c1	6.9

**C8H8ClNO (±0.9 kJ/mol)**

isomer	enthalpy above the lowest of these (kJ/mol)
O[C@@H]1N[C@@H]1c1ccc(Cl)cc1	0.0
O[C@@H]1N[C@H]1c1ccc(Cl)cc1	3.5

**C5H10O6S (±2 kJ/mol)**

isomer	enthalpy above the lowest of these (kJ/mol)
C[C@@H](CCC(=O)O)OS(=O)(=O)O	0.0
COC(=O)CCCOS(=O)(=O)O	57.0
CS(=O)(=O)OCC(=O)OCCO	127.4
CS(=O)(=O)[C@@H](O)C(=O)OCCO	137.7
CS(=O)(=O)COCOCC(=O)O	168.1
COCOC(=O)[C@@H](O)S(C)(=O)=O	175.2

**C7H12BNO3 (±2 kJ/mol)**

isomer	enthalpy above the lowest of these (kJ/mol)
NC[C@@H](Cc1ccco1)B(O)O	0.0
O=C(CB(O)O)/N=C/C1CCC1	33.0
O=C(CC1CCC1)/N=C/B(O)O	68.4
C#CCC/N=C(\CB(O)O)OC	151.3
C#CCC/C(=N\CB(O)O)OC	166.5

**C14H16N4O5 (±4 kJ/mol)**

isomer	enthalpy above the lowest of these (kJ/mol)
COc1ccc(OC)c(OC(=O)c2nc[nH]c2C(=O)NCN)c1	0.0
O=C(O)[C@@H]1NCC[C@@]2(C(=O)Nc3cccnc3)C[C@@H]([N+](=O)[O-])[C@@H]12	217.6
C[C@@](c1ccnc2oncc12)([C@H]1CNCC[C@@H]1C(=O)O)[N+](=O)[O-]	321.5
CCOc1onnc1N(/C=C\NO)C(=O)c1c(C)cccc1O	369.9

**C8H9FO (±0.8 kJ/mol)**

isomer	enthalpy above the lowest of these (kJ/mol)
O=C/C=C/C=C/C=C/CF	0.0
O=C/C=C/C=C/C=C\CF	8.3
O=C/C=C/C=C\C=C\CF	8.4
O=C/C=C/C=C\C=C/CF	16.2